Computed bond dissociation enthalpies (gas phase, 298.15 K, ±0.6 kcal/mol):

**COc1cccc(C(=O)OCC=O)c1**

bond: radicals formed; bond dissociation enthalpy (kcal/mol)
C-O: [CH3] (methyl radical) + [O]c1cccc(C(=O)OCC=O)c1; 66.7
C-O: COc1cccc(C([O])=O)c1 + [CH2]C=O; 79.7
C-C: [CH2]OC(=O)c1cccc(OC)c1 + [CH]=O (formyl radical); 80.4
C-H: COc1cccc(C(=O)O[CH]C=O)c1 + [H] (hydrogen atom); 88.6
C-H: COc1cccc(C(=O)OC[C]=O)c1 + [H] (hydrogen atom); 89.4
C-H: [CH2]Oc1cccc(C(=O)OCC=O)c1 + [H] (hydrogen atom); 98.2
C-O: COc1cccc([C]=O)c1 + [O]CC=O; 100.0
C-O: C[O] (methoxy radical) + O=CCOC(=O)c1c[c]ccc1; 102.5
C-C: COc1c[c]ccc1 + O=[C]OCC=O; 109.4
C-H: COc1c[c]cc(C(=O)OCC=O)c1 + [H] (hydrogen atom); 113.0
C-H: COc1[c]ccc(C(=O)OCC=O)c1 + [H] (hydrogen atom); 113.3
C-H: COc1[c]c(C(=O)OCC=O)ccc1 + [H] (hydrogen atom); 113.8
C-H: COc1cc[c]c(C(=O)OCC=O)c1 + [H] (hydrogen atom); 114.7

**COc1cccc(C(=O)OCCN)c1**

C-O: [CH3] (methyl radical) + NCCOC(=O)c1cccc([O])c1; 66.7
C-C: [CH2]OC(=O)c1cccc(OC)c1 + [CH2]N; 82.7
C-N: [CH2]COC(=O)c1cccc(OC)c1 + [NH2] (amino radical); 87.2
C-O: COc1cccc(C([O])=O)c1 + [CH2]CN; 90.4
C-H: COc1cccc(C(=O)OC[CH]N)c1 + [H] (hydrogen atom); 91.9
C-H: COc1cccc(C(=O)O[CH]CN)c1 + [H] (hydrogen atom); 98.0
C-H: [CH2]Oc1cccc(C(=O)OCCN)c1 + [H] (hydrogen atom); 98.2
C-O: COc1cccc([C]=O)c1 + NCC[O]; 100.2
N-H: COc1cccc(C(=O)OCC[NH])c1 + [H] (hydrogen atom); 100.9
C-O: C[O] (methoxy radical) + NCCOC(=O)c1c[c]ccc1; 102.5
C-C: COc1c[c]ccc1 + NCCO[C]=O; 107.6
C-H: COc1c[c]cc(C(=O)OCCN)c1 + [H] (hydrogen atom); 112.9
C-H: COc1[c]ccc(C(=O)OCCN)c1 + [H] (hydrogen atom); 113.5
C-H: COc1[c]c(C(=O)OCCN)ccc1 + [H] (hydrogen atom); 113.8
C-H: COc1cc[c]c(C(=O)OCCN)c1 + [H] (hydrogen atom); 114.4